Conformers, calculated (isolated molecules, atoms numbered as in the SMILES, hydrogens last, ±0.1 kcal/mol):

COC(=O)C(=O)NNc1cc(/N=C/[C@H]2C[C@]2(Cl)C(C)=O)ncn1

conformer,shape,relative energy (kcal/mol)
1,C1-O2-C3-O4 0°; O2-C3-C5-O6 0°; C3-C5-N7-N8 -178°; C5-N7-N8-C9 -75°; N7-N8-C9-C10 -23°,0.00
2,C1-O2-C3-O4 0°; O2-C3-C5-O6 2°; C3-C5-N7-N8 179°; C5-N7-N8-C9 157°; N7-N8-C9-C10 -167°,0.58
3,C1-O2-C3-O4 0°; O2-C3-C5-O6 0°; C3-C5-N7-N8 -179°; C5-N7-N8-C9 147°; N7-N8-C9-C10 -166°,0.64
4,C1-O2-C3-O4 0°; O2-C3-C5-O6 -2°; C3-C5-N7-N8 -180°; C5-N7-N8-C9 -153°; N7-N8-C9-C10 166°,0.70
5,C1-O2-C3-O4 0°; O2-C3-C5-O6 1°; C3-C5-N7-N8 180°; C5-N7-N8-C9 152°; N7-N8-C9-C10 -167°,1.24

COC(=O)C(=O)NNc1cc(/N=C/[C@H]2C[C@@]2(Cl)C(C)=O)ncn1

conformer,shape,relative energy (kcal/mol)
1,C1-O2-C3-O4 0°; O2-C3-C5-O6 4°; C3-C5-N7-N8 -177°; C5-N7-N8-C9 -75°; N7-N8-C9-C10 -23°,0.00
2,C1-O2-C3-O4 0°; O2-C3-C5-O6 1°; C3-C5-N7-N8 -180°; C5-N7-N8-C9 149°; N7-N8-C9-C10 -166°,0.42
3,C1-O2-C3-O4 -5°; O2-C3-C5-O6 -3°; C3-C5-N7-N8 163°; C5-N7-N8-C9 -55°; N7-N8-C9-C10 -22°,0.54
4,C1-O2-C3-O4 0°; O2-C3-C5-O6 -1°; C3-C5-N7-N8 179°; C5-N7-N8-C9 -151°; N7-N8-C9-C10 167°,2.74
5,C1-O2-C3-O4 0°; O2-C3-C5-O6 -1°; C3-C5-N7-N8 -180°; C5-N7-N8-C9 -151°; N7-N8-C9-C10 166°,3.76

COC(=O)C(=O)NNc1cc(/N=C\[C@H]2C[C@]2(Cl)C(C)=O)ncn1

conformer,shape,relative energy (kcal/mol)
1,C1-O2-C3-O4 1°; O2-C3-C5-O6 0°; C3-C5-N7-N8 -168°; C5-N7-N8-C9 63°; N7-N8-C9-C10 -160°,0.00
2,C1-O2-C3-O4 0°; O2-C3-C5-O6 3°; C3-C5-N7-N8 -180°; C5-N7-N8-C9 148°; N7-N8-C9-C10 -166°,1.64
3,C1-O2-C3-O4 0°; O2-C3-C5-O6 -5°; C3-C5-N7-N8 168°; C5-N7-N8-C9 -61°; N7-N8-C9-C10 158°,2.62
4,C1-O2-C3-O4 -173°; O2-C3-C5-O6 3°; C3-C5-N7-N8 -174°; C5-N7-N8-C9 -89°; N7-N8-C9-C10 -31°,3.70
5,C1-O2-C3-O4 1°; O2-C3-C5-O6 50°; C3-C5-N7-N8 16°; C5-N7-N8-C9 66°; N7-N8-C9-C10 21°,5.04

COC(=O)C(=O)NNc1cc(/N=C\[C@H]2C[C@@]2(Cl)C(C)=O)ncn1

conformer,shape,relative energy (kcal/mol)
1,C1-O2-C3-O4 0°; O2-C3-C5-O6 4°; C3-C5-N7-N8 -176°; C5-N7-N8-C9 -79°; N7-N8-C9-C10 -23°,0.00
2,C1-O2-C3-O4 0°; O2-C3-C5-O6 -3°; C3-C5-N7-N8 168°; C5-N7-N8-C9 -62°; N7-N8-C9-C10 159°,0.25
3,C1-O2-C3-O4 0°; O2-C3-C5-O6 1°; C3-C5-N7-N8 180°; C5-N7-N8-C9 -141°; N7-N8-C9-C10 164°,0.64
4,C1-O2-C3-O4 0°; O2-C3-C5-O6 -97°; C3-C5-N7-N8 17°; C5-N7-N8-C9 98°; N7-N8-C9-C10 170°,4.95
5,C1-O2-C3-O4 0°; O2-C3-C5-O6 96°; C3-C5-N7-N8 -17°; C5-N7-N8-C9 -93°; N7-N8-C9-C10 -172°,5.58

CC(=O)[C@]12CCCC[C@@H]1CC2

conformer,shape,relative energy (kcal/mol)
1,C1-C2-C4-C5 -52°; C2 on C4 axial; C11 on C4 equatorial; C10 on C9 equatorial,0.00
2,C1-C2-C4-C5 165°; C2 on C4 axial; C11 on C4 equatorial; C10 on C9 equatorial,2.77
3,C1-C2-C4-C5 -51°,3.71
4,C1-C2-C4-C5 173°,5.61

N#CCC(=O)/C=C/C[N+](=O)[O-]

conformer,shape,relative energy (kcal/mol)
1,C2-C3-C4-O5 -120°; C3-C4-C6-C7 2°; C6-C7-C8-N9 -122°; C7-C8-N9-O10 -17°,0.00
2,C2-C3-C4-O5 142°; C3-C4-C6-C7 -176°; C6-C7-C8-N9 -124°; C7-C8-N9-O10 120°,0.38
3,C2-C3-C4-O5 -155°; C3-C4-C6-C7 -179°; C6-C7-C8-N9 -127°; C7-C8-N9-O10 -51°,0.67
4,C2-C3-C4-O5 -135°; C3-C4-C6-C7 178°; C6-C7-C8-N9 4°; C7-C8-N9-O10 87°,0.84
5,C2-C3-C4-O5 1°; C3-C4-C6-C7 180°; C6-C7-C8-N9 2°; C7-C8-N9-O10 87°,1.00